# Electron affinities of radicals (computed, isolated molecules, 298.15 K, machine-learned potential, ±2 kJ/mol)

radical: anion; electron affinity (kJ/mol)
[CH2]C(=O)OCOC(=O)C(O)C=O: [CH2-]C(=O)OCOC(=O)C(O)C=O; 241
CC(=O)OCOC(=O)[C](O)C=O: CC(=O)OCOC(=O)[C-](O)C=O; 251
CC(=O)OCOC(=O)C([O])C=O: CC(=O)OCOC(=O)C([O-])C=O; 294
[CH2]C(=O)OCOC(=O)C(O)CN: [CH2-]C(=O)OCOC(=O)C(O)CN; 230
CC(=O)OCOC(=O)[C](O)CN: CC(=O)OCOC(=O)[C-](O)CN; 163
CC(=O)OCOC(=O)C([O])CN: CC(=O)OCOC(=O)C([O-])CN; 262
[CH2]C(=O)OCOC(=O)C(O)CO: [CH2-]C(=O)OCOC(=O)C(O)CO; 233
CC(=O)OCOC(=O)[C](O)CO: CC(=O)OCOC(=O)[C-](O)CO; 182
CC(=O)OCOC(=O)C([O])CO: CC(=O)OCOC(=O)C([O-])CO; 292
CC(=O)OCOC(=O)C(O)C[O]: CC(=O)OCOC(=O)C(O)C[O-]; 271